Computed geometry and vibrations (gas phase, Å, at the energy minimum):

**C=C/C=C(/CCl)C(=O)Oc1ccccc1, C12H11ClO2**

26
C=C/C=C(/CCl)C(=O)Oc1ccccc1
H -3.794 -0.347 -3.964
C -1.393 1.219 -2.155
H -0.681 -2.040 -1.540
C -2.941 -0.222 -3.312
C -1.195 -1.186 -1.956
C -2.491 1.054 -2.993
C 1.803 -0.036 2.404
H -2.643 -2.331 -3.039
C 0.256 0.053 0.463
C 0.986 -0.857 3.277
C 1.415 -1.193 4.501
H 2.762 0.263 2.818
H 0.020 -1.179 2.919
H 0.811 -1.801 5.158
H 2.699 0.865 -0.592
Cl 1.934 2.913 0.242
C -2.294 -1.339 -2.793
H -2.991 1.923 -3.396
H 3.459 1.279 0.963
H 2.377 -0.862 4.870
C 1.531 0.386 1.152
O -0.750 -0.360 0.974
H -1.019 2.198 -1.892
O 0.377 0.284 -0.871
C 2.524 1.222 0.416
C -0.763 0.094 -1.652

Vibrational wavenumbers, cm⁻¹: 11, 30, 36, 63, 78, 112, 140, 179, 229, 258, 273, 331, 383, 410, 418, 459, 510, 521, 606, 624, 642, 672, 701, 730, 758, 807, 843, 844, 877, 912, 939, 942, 957, 983, 996, 1004, 1021, 1040, 1044, 1093, 1142, 1172, 1180, 1185, 1200, 1236, 1263, 1299, 1317, 1322, 1347, 1385, 1462, 1488, 1491, 1529, 1637, 1645, 1648, 1687, 1791, 3109, 3137, 3146, 3176, 3187, 3195, 3205, 3210, 3215, 3225, 3248
Zero-point energy: 5.452 eV
Entropy at 298.15 K (vibrations below 60 cm^-1 counted as 60): 506.2 J/(mol K)
Rotational constants (GHz): 0.826, 0.315, 0.243

**COc1ccnc2ncccc12, C9H8N2O**

20
COc1ccnc2ncccc12
H -0.009 -3.091 -1.559
C 0.911 1.395 0.428
C -0.059 0.365 0.441
C -0.967 1.318 2.433
H -1.676 1.347 3.247
C 1.858 0.576 -1.471
C -0.024 -0.606 -0.599
C 0.038 2.304 2.337
N 1.868 1.493 -0.536
H -1.103 -2.083 -2.540
N 0.944 2.357 1.386
H 1.029 -1.197 -2.382
H 0.091 3.084 3.086
H -1.761 -0.442 1.496
C -0.951 -2.543 -1.564
C 0.943 -0.499 -1.565
C -1.016 0.340 1.477
O -0.969 -1.564 -0.537
H 2.624 0.665 -2.232
H -1.769 -3.219 -1.345

Vibrational wavenumbers, cm⁻¹: 89, 137, 178, 212, 234, 282, 349, 435, 473, 479, 524, 556, 605, 606, 681, 731, 802, 826, 840, 845, 882, 974, 983, 1004, 1011, 1056, 1094, 1136, 1179, 1184, 1212, 1227, 1278, 1309, 1338, 1394, 1430, 1434, 1481, 1501, 1507, 1516, 1544, 1608, 1646, 1658, 3033, 3107, 3160, 3161, 3167, 3202, 3218, 3229
Zero-point energy: 4.262 eV
Entropy at 298.15 K (vibrations below 60 cm^-1 counted as 60): 391.8 J/(mol K)
Rotational constants (GHz): 1.732, 0.851, 0.573

**CP(C)CC(=O)[C@@H](O)Cl, C5H10ClO2P**

19
CP(C)CC(=O)[C@@H](O)Cl
H 0.748 -0.013 2.038
H 1.706 1.718 -1.692
C -0.013 0.397 1.377
H 2.208 -0.448 -0.072
H -2.990 0.588 0.539
H 0.024 -1.185 -1.242
P -1.188 -0.986 0.922
O 2.299 0.976 -1.494
C 0.606 1.041 0.189
H -0.908 -2.623 -0.813
H -0.605 1.127 1.927
C -2.401 -0.070 -0.098
H -3.077 -0.799 -0.546
H 0.627 -2.325 -0.013
H -1.935 0.522 -0.885
O 0.056 1.869 -0.508
Cl 3.088 1.443 1.005
C -0.261 -1.840 -0.418
C 2.017 0.610 -0.216

Vibrational wavenumbers, cm⁻¹: 45, 66, 89, 158, 166, 198, 229, 248, 268, 298, 315, 365, 434, 548, 568, 647, 674, 712, 726, 779, 810, 836, 864, 922, 943, 972, 1093, 1145, 1191, 1229, 1281, 1324, 1331, 1338, 1460, 1466, 1469, 1473, 1481, 1486, 1753, 3026, 3036, 3072, 3114, 3123, 3126, 3132, 3135, 3144, 3669
Zero-point energy: 4.028 eV
Entropy at 298.15 K (vibrations below 60 cm^-1 counted as 60): 439.4 J/(mol K)
Rotational constants (GHz): 2.037, 0.648, 0.631

**C=CCCC(=O)NCCN, C7H14N2O**

24
C=CCCC(=O)NCCN
H 2.064 -0.673 -3.713
H 2.865 -0.674 -2.140
N 1.538 -2.256 -2.353
H 0.747 -1.130 -0.388
H -2.334 1.216 0.810
H 0.057 -0.699 1.692
O 0.216 1.972 -0.155
H -0.769 0.900 3.443
H -3.039 0.083 3.569
C 0.370 0.808 0.183
H -0.074 -0.073 -2.649
C -3.170 0.378 2.535
H -4.143 0.220 2.093
H 2.301 -2.888 -2.550
H 0.767 -2.538 -2.943
C 1.921 -0.873 -2.647
H 1.160 1.108 -2.231
H -0.552 2.224 2.294
N 0.674 -0.175 -0.694
C 0.265 0.370 1.632
C -0.799 1.166 2.386
C 0.865 0.069 -2.104
C -2.171 0.923 1.842
H 1.243 0.540 2.087

Vibrational wavenumbers, cm⁻¹: 11, 34, 67, 86, 111, 139, 200, 252, 283, 299, 338, 389, 460, 515, 541, 628, 661, 701, 821, 855, 877, 922, 924, 932, 982, 1015, 1018, 1035, 1054, 1107, 1125, 1167, 1200, 1203, 1249, 1271, 1295, 1317, 1333, 1362, 1378, 1406, 1432, 1458, 1471, 1484, 1512, 1518, 1553, 1661, 1694, 1736, 3009, 3015, 3040, 3050, 3087, 3090, 3102, 3120, 3139, 3155, 3232, 3506, 3594, 3631
Zero-point energy: 5.756 eV
Entropy at 298.15 K (vibrations below 60 cm^-1 counted as 60): 452.6 J/(mol K)
Rotational constants (GHz): 2.660, 0.538, 0.504

**CSCOC1C[C@@H]2CCC[C@H]2C1, C10H18OS**

30
CSCOC1C[C@@H]2CCC[C@H]2C1
H -1.993 0.063 3.281
H -0.741 1.669 0.230
H -0.762 1.978 3.976
H -0.853 -1.960 0.776
C -0.776 -0.920 0.462
O 0.067 -0.432 -1.813
C 0.032 1.270 0.900
H -0.869 -1.217 -3.395
C -0.568 0.065 1.602
H -1.731 2.845 2.808
C -0.444 -1.566 -2.457
H 0.206 -0.330 2.274
C 1.813 -1.908 -3.947
C -1.669 0.684 2.447
H 2.204 -1.024 -3.450
H 1.982 0.390 0.678
H -1.223 -2.059 -1.869
C 1.121 0.638 0.053
C 0.239 2.248 2.042
H 0.343 3.285 1.727
S 0.777 -2.852 -2.816
H 1.149 -1.501 -0.441
C 0.454 -0.659 -0.458
H -1.682 -0.658 -0.089
H 1.248 -1.618 -4.830
C -1.027 2.022 2.921
H 1.466 1.237 -0.787
H -2.542 0.881 1.821
H 2.637 -2.551 -4.245
H 1.141 1.979 2.597

Vibrational wavenumbers, cm⁻¹: 25, 44, 54, 102, 129, 148, 152, 199, 274, 307, 336, 378, 455, 497, 516, 587, 614, 675, 706, 754, 765, 811, 834, 876, 901, 919, 940, 962, 972, 979, 992, 999, 1030, 1054, 1069, 1103, 1120, 1139, 1143, 1153, 1184, 1221, 1247, 1256, 1278, 1282, 1299, 1302, 1319, 1325, 1327, 1335, 1352, 1360, 1369, 1390, 1398, 1411, 1472, 1479, 1486, 1491, 1493, 1496, 1502, 1520, 2980, 2996, 3032, 3037, 3039, 3040, 3043, 3048, 3054, 3064, 3091, 3101, 3102, 3113, 3116, 3118, 3138, 3154
Zero-point energy: 7.288 eV
Entropy at 298.15 K (vibrations below 60 cm^-1 counted as 60): 469.0 J/(mol K)
Rotational constants (GHz): 2.484, 0.344, 0.321